# Electron affinities of radicals (computed, isolated molecules, 298.15 K, machine-learned potential, ±0.6 kcal/mol)

| radical | anion | electron affinity (kcal/mol) |
| --- | --- | --- |
| CCc1cccc(C(=O)OC[N]C(C)=O)c1 | CCc1cccc(C(=O)OC[N-]C(C)=O)c1 | 71.0 |
| [CH2]C(=O)NCOC(=O)c1cccc(CC)c1 | [CH2-]C(=O)NCOC(=O)c1cccc(CC)c1 | 43.5 |
| CCc1cccc(C(=O)O[CH]S(C)(=O)=O)c1 | CCc1cccc(C(=O)O[CH-]S(C)(=O)=O)c1 | 51.9 |
| [CH2]S(=O)(=O)COC(=O)c1cccc(CC)c1 | [CH2-]S(=O)(=O)COC(=O)c1cccc(CC)c1 | 59.1 |
| CN(C)COC(=O)c1cccc(C([NH])=O)c1 | CN(C)COC(=O)c1cccc(C([NH-])=O)c1 | 75.0 |
| CN(C)COC(=O)c1cccc(C[NH])c1 | CN(C)COC(=O)c1cccc(C[NH-])c1 | 27.9 |
| CN(C)COC(=O)c1cccc(C[O])c1 | CN(C)COC(=O)c1cccc(C[O-])c1 | 53.7 |
| [CH2]S(=O)(=O)c1cccc(C(=O)OCN(C)C)c1 | [CH2-]S(=O)(=O)c1cccc(C(=O)OCN(C)C)c1 | 56.6 |